**Heats of reaction, calculated (isolated molecules, 298.15 K, from a machine-learned potential, ±4 kJ/mol)**

{"reaction": "C=CC(SC=CSC)c1ccc(C)cc1 + Br -> CSC=CSC(c1ccc(C)cc1)C(C)Br", "heat_of_reaction_kj_per_mol": -77, "gibbs_energy_of_reaction_kj_per_mol": -28}
{"reaction": "C=CC(SC=CSC)c1ccc(C)cc1 + ClCl -> C=CC(SC=CSC)c1ccc(C)c(Cl)c1 + Cl", "heat_of_reaction_kj_per_mol": -126, "gibbs_energy_of_reaction_kj_per_mol": -120}